Conformers of CC(=O)C[P@H]c1ccc(C(F)(F)F)cc1 (calculated, isolated molecules, atoms numbered as in the SMILES, hydrogens last, ±0.004 eV)

conformer: shape | ΔE (eV)
1: C1-C2-C4-P5 -107°; C2-C4-P5-C6 46°; C4-P5-C6-C7 -86°; C8-C9-C10-F11 -160° | 0.000
2: C1-C2-C4-P5 -107°; C2-C4-P5-C6 47°; C4-P5-C6-C7 93°; C8-C9-C10-F11 -155° | 0.000
3: C1-C2-C4-P5 177°; C2-C4-P5-C6 -78°; C4-P5-C6-C7 -87°; C8-C9-C10-F11 -34° | 0.081
4: C1-C2-C4-P5 88°; C2-C4-P5-C6 170°; C4-P5-C6-C7 101°; C8-C9-C10-F11 22° | 0.089
5: C1-C2-C4-P5 -82°; C2-C4-P5-C6 -88°; C4-P5-C6-C7 73°; C8-C9-C10-F11 -96° | 0.095